**Calculated vibrations (gas phase, harmonic)**

**CP(C)CC(=O)[C@@H](NN)[P@](C)c1nonc1P(C)C, C10H21N4O2P3**

Frequencies (harmonic, cm-1): 23, 29, 34, 43, 50, 62, 83, 100, 109, 132, 137, 159, 167, 171, 189, 198, 209, 210, 228, 232, 240, 247, 259, 262, 277, 289, 292, 346, 360, 376, 417, 432, 462, 502, 573, 632, 672, 679, 690, 709, 719, 727, 733, 735, 796, 817, 830, 841, 847, 858, 884, 891, 911, 914, 919, 925, 928, 958, 969, 976, 993, 1020, 1071, 1099, 1102, 1155, 1187, 1205, 1246, 1316, 1318, 1320, 1323, 1328, 1334, 1336, 1344, 1414, 1454, 1463, 1465, 1468, 1469, 1470, 1473, 1475, 1477, 1481, 1493, 1517, 1522, 1663, 1738, 3016, 3025, 3033, 3041, 3045, 3048, 3080, 3107, 3114, 3119, 3122, 3125, 3126, 3130, 3136, 3140, 3143, 3148, 3449, 3460, 3580
Zero-point energy: 834 kJ/mol
Entropy at 298.15 K (vibrations below 60 cm^-1 counted as 60): 689.4 J/(mol K)
Rotational constants (GHz): 0.359, 0.216, 0.186

**CC(=O)COCOCNC(C)=O, C7H13NO4**

Frequencies (harmonic, cm-1): 4, 26, 40, 51, 74, 85, 111, 126, 161, 263, 298, 303, 327, 384, 424, 461, 522, 565, 597, 648, 673, 726, 820, 861, 873, 944, 972, 997, 1012, 1060, 1106, 1112, 1144, 1158, 1193, 1205, 1221, 1296, 1300, 1314, 1341, 1392, 1405, 1407, 1433, 1456, 1469, 1478, 1483, 1486, 1496, 1498, 1536, 1578, 1764, 1783, 2984, 2998, 3048, 3057, 3068, 3074, 3096, 3118, 3138, 3154, 3169, 3178, 3586
Zero-point energy: 545 kJ/mol
Entropy at 298.15 K (vibrations below 60 cm^-1 counted as 60): 500.7 J/(mol K)
Rotational constants (GHz): 1.387, 0.571, 0.434

**O=[N+]([O-])[C@@H]1CC[C@@H](Cl)[C@@H]1CCO, C7H12ClNO3**

Frequencies (harmonic, cm-1): 27, 50, 53, 95, 112, 166, 172, 237, 286, 299, 318, 362, 410, 467, 511, 546, 617, 718, 763, 774, 817, 878, 892, 920, 943, 968, 989, 1023, 1065, 1081, 1106, 1133, 1146, 1178, 1204, 1217, 1260, 1279, 1288, 1310, 1330, 1340, 1352, 1363, 1369, 1387, 1409, 1417, 1423, 1482, 1494, 1506, 1527, 1605, 3026, 3041, 3052, 3073, 3078, 3086, 3119, 3119, 3130, 3146, 3152, 3840
Zero-point energy: 518 kJ/mol
Entropy at 298.15 K (vibrations below 60 cm^-1 counted as 60): 464.7 J/(mol K)
Rotational constants (GHz): 0.880, 0.735, 0.488